## Bonds broken and formed (computed, gas phase, 298.15 K, bond dissociation enthalpies in kJ/mol, machine-learned potential, ±1.8 kJ/mol)

CC(=O)C(C)Cl + N (ammonia) → CC(Cl)C(=O)CN + [H][H] (hydrogen)
Broken: C-H in CC(=O)C(C)Cl 401, N-H in N (ammonia) 449
Formed: C-N in CC(Cl)C(=O)CN 335, H-H in [H][H] (hydrogen) 435
ΔH = 850 - 770 = 80 kJ/mol